Relaxed molecules, calculated positions (Å). Atoms in the order of the SMILES, hydrogens last

Positions:
C1 2.496 1.890 -0.913
S2 0.809 2.488 -0.752
O3 0.830 3.623 0.192
C4 0.219 1.112 0.196
C5 -0.252 1.071 1.465
C6 -0.670 -0.285 1.680
C7 -0.430 -0.934 0.515
S8 -0.620 -2.647 0.108
C9 -1.896 -2.401 -1.135
O10 -1.265 -3.252 1.290
O11 0.120 -0.103 -0.417
H12 2.924 1.817 0.085
H13 2.481 0.922 -1.411
H14 3.035 2.618 -1.513
H15 -0.290 1.903 2.143
H16 -1.088 -0.730 2.565
H17 -2.139 -3.381 -1.536
H18 -1.504 -1.754 -1.918
H19 -2.760 -1.956 -0.646

Bonds of each atom but hydrogen, with their lengths:
C1: S2 1.797, H12 1.088, H13 1.089, H14 1.087
S2: C1 1.797, O3 1.476, C4 1.772
O3: S2 1.476
C4: S2 1.772, C5 1.354, O11 1.364
C5: C4 1.354, C6 1.435, H15 1.074
C6: C5 1.435, C7 1.355, H16 1.075
C7: C6 1.355, S8 1.771, O11 1.364
S8: C7 1.771, C9 1.798, O10 1.476
C9: S8 1.798, H17 1.086, H18 1.089, H19 1.088
O10: S8 1.476
O11: C4 1.364, C7 1.364

Double bonds: S2=O3, S8=O10
Aromatic bonds: C4:C5, C4:O11, C5:C6, C6:C7, C7:O11

SMILES: C[S@](=O)c1ccc([S@](C)=O)o1

---

Positions:
C1 -3.752 -0.047 -1.091
C2 -2.777 0.302 -0.253
C3 -1.341 0.448 -0.642
C4 -0.450 -0.535 0.128
C5 0.998 -0.321 -0.190
N6 1.792 -0.935 -0.942
C7 1.354 -2.103 -1.679
O8 1.511 0.855 0.388
C9 1.859 0.762 1.695
C10 2.433 2.056 2.182
O11 1.719 -0.241 2.343
H12 -4.774 -0.147 -0.757
H13 -3.548 -0.237 -2.137
H14 -3.013 0.483 0.791
H15 -1.230 0.283 -1.716
H16 -0.999 1.464 -0.435
H17 -0.581 -0.396 1.201
H18 -0.742 -1.557 -0.099
H19 1.659 -1.982 -2.716
H20 0.281 -2.295 -1.649
H21 1.880 -2.973 -1.287
H22 2.671 1.971 3.236
H23 1.721 2.861 2.017
H24 3.330 2.285 1.610

Bonds of each atom but hydrogen, with their lengths:
C1: C2 1.332, H12 1.080, H13 1.083
C2: C1 1.332, C3 1.495, H14 1.086
C3: C2 1.495, C4 1.534, H15 1.092, H16 1.092
C4: C3 1.534, C5 1.498, H17 1.090, H18 1.087
C5: C4 1.498, N6 1.254, O8 1.407
N6: C5 1.254, C7 1.449
C7: N6 1.449, H19 1.088, H20 1.090, H21 1.090
O8: C5 1.407, C9 1.356
C9: O8 1.356, C10 1.497, O11 1.202
C10: C9 1.497, H22 1.084, H23 1.087, H24 1.088
O11: C9 1.202

Double bonds: C1=C2, C5=N6, C9=O11

C5=N6 E: O8 and C7 on opposite sides

SMILES: C=CCC/C(=N\C)OC(C)=O

---

Positions:
C1 -1.305 -1.427 -1.426
N2 -0.699 -0.155 -1.080
C3 -1.716 0.879 -0.980
C4 0.033 -0.271 0.158
C5 1.282 -1.172 0.167
C6 1.958 -0.140 1.094
C7 0.931 0.903 0.585
N8 0.354 1.910 1.448
H9 -1.819 -1.338 -2.382
H10 -0.536 -2.193 -1.518
H11 -2.037 -1.758 -0.671
H12 -2.209 0.995 -1.945
H13 -2.481 0.633 -0.226
H14 -1.258 1.823 -0.695
H15 -0.631 -0.539 1.001
H16 1.738 -1.178 -0.822
H17 1.176 -2.192 0.529
H18 3.015 0.069 0.949
H19 1.776 -0.370 2.144
H20 1.309 1.386 -0.318
H21 0.086 1.499 2.333
H22 1.027 2.635 1.654

Bonds of each atom but hydrogen, with their lengths:
C1: N2 1.451, H9 1.089, H10 1.089, H11 1.102
N2: C1 1.451, C3 1.454, C4 1.443
C3: N2 1.454, H12 1.090, H13 1.102, H14 1.087
C4: N2 1.443, C5 1.540, C7 1.539, H15 1.106
C5: C4 1.540, C6 1.543, H16 1.089, H17 1.088
C6: C5 1.543, C7 1.550, H18 1.087, H19 1.090
C7: C4 1.539, C6 1.550, N8 1.446, H20 1.092
N8: C7 1.446, H21 1.012, H22 1.010

SMILES: CN(C)[C@H]1CC[C@@H]1N

---

Positions:
N1 -2.860 -3.333 2.415
C2 -1.712 -2.902 1.741
C3 -0.782 -2.077 2.375
C4 0.324 -1.601 1.684
C5 0.534 -1.933 0.347
C6 1.708 -1.371 -0.418
C7 1.356 -0.033 -0.983
N8 0.903 0.241 -2.140
O9 0.777 -0.937 -2.914
O10 1.526 0.970 -0.083
C11 0.955 2.203 -0.384
C12 -0.401 2.391 -0.164
C13 -0.949 3.646 -0.393
C14 -0.146 4.694 -0.831
C15 1.212 4.486 -1.041
C16 1.772 3.232 -0.818
C17 -0.400 -2.753 -0.283
C18 -1.507 -3.234 0.401
H19 -3.254 -4.183 2.047
H20 -2.751 -3.389 3.413
H21 -0.929 -1.806 3.413
H22 1.031 -0.959 2.191
H23 2.563 -1.238 0.243
H24 1.988 -2.034 -1.233
H25 0.448 -0.584 -3.742
H26 -1.005 1.562 0.176
H27 -2.005 3.807 -0.223
H28 -0.576 5.670 -1.004
H29 1.840 5.298 -1.380
H30 2.824 3.045 -0.977
H31 -0.262 -3.008 -1.326
H32 -2.222 -3.870 -0.106

Bonds of each atom but hydrogen, with their lengths:
N1: C2 1.399, H19 1.007, H20 1.005
C2: N1 1.399, C3 1.396, C18 1.396
C3: C2 1.396, C4 1.388, H21 1.083
C4: C3 1.388, C5 1.394, H22 1.081
C5: C4 1.394, C6 1.510, C17 1.393
C6: C5 1.510, C7 1.494, H23 1.089, H24 1.087
C7: C6 1.494, N8 1.272, O10 1.358
N8: C7 1.272, O9 1.415
O9: N8 1.415, H25 0.958
O10: C7 1.358, C11 1.392
C11: O10 1.392, C12 1.387, C16 1.384
C12: C11 1.387, C13 1.388, H26 1.081
C13: C12 1.388, C14 1.391, H27 1.082
C14: C13 1.391, C15 1.390, H28 1.080
C15: C14 1.390, C16 1.391, H29 1.081
C16: C11 1.384, C15 1.391, H30 1.080
C17: C5 1.393, C18 1.387, H31 1.083
C18: C2 1.396, C17 1.387, H32 1.083

Double bond: C7=N8
Aromatic bonds: C2:C3, C2:C18, C3:C4, C4:C5, C5:C17, C11:C12, C11:C16, C12:C13, C13:C14, C14:C15, C15:C16, C17:C18

C7=N8 E: O10 and O9 on opposite sides

SMILES: Nc1ccc(C/C(=N\O)Oc2ccccc2)cc1

---

Positions:
C1 1.684 0.997 -2.699
C2 0.407 0.804 -2.371
C3 -0.205 1.221 -1.067
B4 -0.745 0.000 -0.253
O5 -0.436 -0.073 1.083
C6 -1.023 -1.011 1.902
C7 -0.117 -1.382 3.031
O8 -2.131 -1.421 1.719
H9 2.366 1.503 -2.028
H10 2.077 0.659 -3.646
H11 -0.243 0.289 -3.069
H12 0.492 1.822 -0.484
H13 -1.082 1.850 -1.272
H14 -1.386 -0.872 -0.747
H15 0.801 -1.810 2.632
H16 -0.613 -2.091 3.683
H17 0.155 -0.485 3.584

Bonds of each atom but hydrogen, with their lengths:
C1: C2 1.333, H9 1.082, H10 1.080
C2: C1 1.333, C3 1.500, H11 1.084
C3: C2 1.500, B4 1.564, H12 1.089, H13 1.099
B4: C3 1.564, O5 1.373, H14 1.190
O5: B4 1.373, C6 1.377
C6: O5 1.377, C7 1.494, O8 1.196
C7: C6 1.494, H15 1.089, H16 1.083, H17 1.088
O8: C6 1.196

Double bonds: C1=C2, C6=O8

SMILES: C=CCBOC(C)=O

---

Positions:
C1 4.548 1.303 -0.265
C2 3.511 0.860 0.460
C3 3.694 -0.118 1.582
C4 2.162 1.337 0.161
C5 1.053 0.956 0.806
C6 -0.313 1.454 0.449
C7 -1.041 2.045 1.641
O8 -0.671 1.953 2.785
C9 -1.191 0.359 -0.129
C10 -1.480 0.319 -1.490
C11 -2.260 -0.703 -2.020
C12 -2.774 -1.709 -1.204
C13 -3.647 -2.793 -1.769
C14 -2.479 -1.666 0.158
C15 -1.700 -0.647 0.692
H16 5.557 0.969 -0.068
H17 4.403 2.009 -1.071
H18 4.743 -0.375 1.700
H19 3.131 -1.034 1.394
H20 3.330 0.298 2.522
H21 2.079 2.053 -0.650
H22 1.104 0.248 1.624
H23 -0.233 2.248 -0.299
H24 -1.990 2.553 1.392
H25 -1.085 1.088 -2.142
H26 -2.469 -0.718 -3.082
H27 -4.699 -2.505 -1.723
H28 -3.534 -3.719 -1.209
H29 -3.403 -2.990 -2.811
H30 -2.864 -2.440 0.810
H31 -1.484 -0.637 1.753

Bonds of each atom but hydrogen, with their lengths:
C1: C2 1.341, H16 1.081, H17 1.081
C2: C1 1.341, C3 1.500, C4 1.462
C3: C2 1.500, H18 1.086, H19 1.091, H20 1.090
C4: C2 1.462, C5 1.338, H21 1.085
C5: C4 1.338, C6 1.497, H22 1.083
C6: C5 1.497, C7 1.517, C9 1.518, H23 1.094
C7: C6 1.517, O8 1.206, H24 1.105
O8: C7 1.206
C9: C6 1.518, C10 1.392, C15 1.395
C10: C9 1.392, C11 1.391, H25 1.083
C11: C10 1.391, C12 1.394, H26 1.082
C12: C11 1.394, C13 1.502, C14 1.394
C13: C12 1.502, H27 1.092, H28 1.088, H29 1.088
C14: C12 1.394, C15 1.389, H30 1.083
C15: C9 1.395, C14 1.389, H31 1.083

Double bonds: C1=C2, C4=C5, C7=O8
Aromatic bonds: C9:C10, C9:C15, C10:C11, C11:C12, C12:C14, C14:C15

C6 [C@H]: H23, C7, C9 anticlockwise seen from C5
C4=C5 E: C2 and C6 on opposite sides

SMILES: C=C(C)/C=C/[C@H](C=O)c1ccc(C)cc1